# Bond lengths and angles (computed, gas phase, atoms numbered as in the SMILES, hydrogens last)

## CC(C)(C)/C=C\C(=O)Cc1ccc(Cl)cc1

bond,length (Å)
C1-C2,1.531
C2-C3,1.533
C2-C4,1.530
C2-C5,1.514
C5=C6,1.343
C6-C7,1.482
C7=O8,1.215
C7-C9,1.521
C9-C10,1.508
C10:C11,1.396
C11:C12,1.388
C12:C13,1.389
C13-Cl14,1.731
C13:C15,1.387
C15:C16,1.391
C16:C10,1.392

angle,value (degrees)
C1-C2-C3,108.9
C1-C2-C4,108.2
C1-C2-C5,107.5
C3-C2-C4,110.3
C3-C2-C5,109.8
C4-C2-C5,112.1
C2-C5-C6,131.6
C5-C6-C7,129.0
C6-C7-O8,124.2
C6-C7-C9,115.0
O8-C7-C9,120.8
C7-C9-C10,109.5
C9-C10-C11,119.7
C9-C10-C16,121.6

## COc1n[nH]c(C#N)n1

bond,length (Å)
C1-O2,1.428
O2-C3,1.323
C3:N4,1.327
N4:N5,1.352
N5:C6,1.343
C6-C7,1.426
C7#N8,1.157
C6:N9,1.319
N9:C3,1.355

angle,value (degrees)
C1-O2-C3,114.7
O2-C3-N4,124.1
O2-C3-N9,120.0
N4-C3-N9,115.9
C3-N4-N5,101.5
N4-N5-C6,109.9
N5-C6-C7,122.5
N5-C6-N9,110.9
C7-C6-N9,126.6
C6-C7-N8,177.4
C6-N9-C3,101.8

## CN(/C=C/OC(F)(F)F)CB(O)O

bond,length (Å)
C1-N2,1.456
N2-C3,1.386
C3=C4,1.336
C4-O5,1.401
O5-C6,1.345
C6-F7,1.334
C6-F8,1.320
C6-F9,1.336
N2-C10,1.459
C10-B11,1.585
B11-O12,1.358
B11-O13,1.358

angle,value (degrees)
C1-N2-C3,114.0
C1-N2-C10,114.7
C3-N2-C10,115.4
N2-C3-C4,126.1
C3-C4-O5,117.8
C4-O5-C6,114.8
O5-C6-F7,112.6
O5-C6-F8,108.0
O5-C6-F9,112.4
F7-C6-F8,108.4
F7-C6-F9,106.9
F8-C6-F9,108.4
N2-C10-B11,112.1
C10-B11-O12,118.5

## CN(/C=C\OC(F)(F)F)CB(O)O

bond,length (Å)
C1-N2,1.456
N2-C3,1.386
C3=C4,1.337
C4-O5,1.398
O5-C6,1.346
C6-F7,1.337
C6-F8,1.319
C6-F9,1.331
N2-C10,1.467
C10-B11,1.581
B11-O12,1.361
B11-O13,1.358

angle,value (degrees)
C1-N2-C3,113.5
C1-N2-C10,113.7
C3-N2-C10,118.1
N2-C3-C4,131.5
C3-C4-O5,123.1
C4-O5-C6,114.7
O5-C6-F7,112.0
O5-C6-F8,108.0
O5-C6-F9,112.7
F7-C6-F8,108.4
F7-C6-F9,106.8
F8-C6-F9,108.8
N2-C10-B11,112.8
C10-B11-O12,121.2